# Bond strengths, computed (gas phase, 298.15 K, ±1.8 kJ/mol)

## C#CCCN=C=N

bond: radicals formed; bond dissociation enthalpy (kJ/mol)
C-C: [C]#C + [CH2]CN=C=N; 528.4
C-C: C#C[CH2] + [CH2]N=C=N; 302.0
C-N: C#CC[CH2] + [N]=C=N; 317.3
C-H: [C]#CCCN=C=N + [H]; 557.6
C-H: C#C[CH]CN=C=N + [H]; 379.5
C-H: C#CC[CH]N=C=N + [H]; 389.5
N-H: C#CCCN=C=[N] + [H]; 374.0

## C#CCN=C=N

C-C: [C]#C + [CH2]N=C=N; 483.3
C-N: C#C[CH2] + [N]=C=N; 255.3
C-H: [C]#CCN=C=N + [H]; 559.0
C-H: C#C[CH]N=C=N + [H]; 346.4
N-H: C#CCN=C=[N] + [H]; 374.9